Conformers (computed, isolated molecules, atoms numbered as in the SMILES, hydrogens last, ±0.1 kcal/mol):

O=C=C/C=C/Cc1ccccc1

conformer: shape, energy above the lowest (kcal/mol)
- 1: C2-C3-C4-C5 180°; C4-C5-C6-C7 0°; C5-C6-C7-C8 -89°, 0.00
- 2: C2-C3-C4-C5 -179°; C4-C5-C6-C7 -117°; C5-C6-C7-C8 -125°, 0.18
- 3: C2-C3-C4-C5 0°; C4-C5-C6-C7 0°; C5-C6-C7-C8 -89°, 1.54
- 4: C2-C3-C4-C5 -1°; C4-C5-C6-C7 119°; C5-C6-C7-C8 -53°, 1.69

O=C=C/C=C\F

- 1: C2-C3-C4-C5 180°, 0.00
- 2: C2-C3-C4-C5 -1°, 0.50

O=C=C/C=C\OC(F)(F)F

- 1: C2-C3-C4-C5 180°; C4-C5-O6-C7 -179°; C5-O6-C7-F8 -60°, 0.00
- 2: C2-C3-C4-C5 0°; C4-C5-O6-C7 175°; C5-O6-C7-F8 -61°, 0.40
- 3: C2-C3-C4-C5 180°; C4-C5-O6-C7 -1°; C5-O6-C7-F8 -180°, 5.17

O=C=C/C=C/Oc1ccccc1

- 1: C2-C3-C4-C5 -179°; C4-C5-O6-C7 146°; C5-O6-C7-C8 -23°, 0.00
- 2: C2-C3-C4-C5 -180°; C4-C5-O6-C7 -1°; C5-O6-C7-C8 -90°, 0.98
- 3: C2-C3-C4-C5 37°; C4-C5-O6-C7 147°; C5-O6-C7-C8 156°, 1.53
- 4: C2-C3-C4-C5 45°; C4-C5-O6-C7 3°; C5-O6-C7-C8 -98°, 2.17

O=C=C/C=C/S

- 1: C2-C3-C4-C5 -180°; C4-C5-S6-H10 0°, 0.00
- 2: C2-C3-C4-C5 -180°; C4-C5-S6-H10 178°, 0.25
- 3: C2-C3-C4-C5 0°; C4-C5-S6-H10 -1°, 1.63
- 4: C2-C3-C4-C5 0°; C4-C5-S6-H10 180°, 1.80

O=C=C/C=C\S

- 1: C2-C3-C4-C5 175°; C4-C5-S6-H10 145°, 0.00
- 2: C2-C3-C4-C5 172°; C4-C5-S6-H10 -34°, 0.66
- 3: C2-C3-C4-C5 0°; C4-C5-S6-H10 125°, 1.25